Bond dissociation enthalpy by substituent, computed (gas phase, 298.15 K, ±0.03 eV)

substituent      molecule                          product                                    bond dissociation enthalpy (eV)
nitro            O=[N+]([O-])CCc1cccc(C(F)(F)F)c1  O=[N+]([O-])C[CH]c1cccc(C(F)(F)F)c1 + [H]  3.894
isopropyl        CC(C)CCc1cccc(C(F)(F)F)c1         CC(C)C[CH]c1cccc(C(F)(F)F)c1 + [H]         3.803
mercapto         FC(F)(F)c1cccc(CCS)c1             FC(F)(F)c1cccc([CH]CS)c1 + [H]             3.821
amino            NCCc1cccc(C(F)(F)F)c1             NC[CH]c1cccc(C(F)(F)F)c1 + [H]             3.884
cyano            N#CCCc1cccc(C(F)(F)F)c1           N#CC[CH]c1cccc(C(F)(F)F)c1 + [H]           3.899
trifluoromethyl  FC(F)(F)CCc1cccc(C(F)(F)F)c1      FC(F)(F)C[CH]c1cccc(C(F)(F)F)c1 + [H]      3.865
chloro           FC(F)(F)c1cccc(CCCl)c1            FC(F)(F)c1cccc([CH]CCl)c1 + [H]            3.840
methylsulfonyl   CS(=O)(=O)CCc1cccc(C(F)(F)F)c1    CS(=O)(=O)C[CH]c1cccc(C(F)(F)F)c1 + [H]    3.818
carboxy          O=C(O)CCc1cccc(C(F)(F)F)c1        O=C(O)C[CH]c1cccc(C(F)(F)F)c1 + [H]        3.856
phenyl           FC(F)(F)c1cccc(CCc2ccccc2)c1      FC(F)(F)c1cccc([CH]Cc2ccccc2)c1 + [H]      3.885
acetamido        CC(=O)NCCc1cccc(C(F)(F)F)c1       CC(=O)NC[CH]c1cccc(C(F)(F)F)c1 + [H]       3.945
H                CCc1cccc(C(F)(F)F)c1              C[CH]c1cccc(C(F)(F)F)c1 + [H]              3.795
ethynyl          C#CCCc1cccc(C(F)(F)F)c1           C#CC[CH]c1cccc(C(F)(F)F)c1 + [H]           3.870
methylthio       CSCCc1cccc(C(F)(F)F)c1            CSC[CH]c1cccc(C(F)(F)F)c1 + [H]            3.788
ethyl            CCCCc1cccc(C(F)(F)F)c1            CCC[CH]c1cccc(C(F)(F)F)c1 + [H]            3.814
dimethylamino    CN(C)CCc1cccc(C(F)(F)F)c1         CN(C)C[CH]c1cccc(C(F)(F)F)c1 + [H]         3.809
cyclopropyl      FC(F)(F)c1cccc(CCC2CC2)c1         FC(F)(F)c1cccc([CH]CC2CC2)c1 + [H]         3.837
aminomethyl      NCCCc1cccc(C(F)(F)F)c1            NCC[CH]c1cccc(C(F)(F)F)c1 + [H]            3.853
tert-butyl       CC(C)(C)CCc1cccc(C(F)(F)F)c1      CC(C)(C)C[CH]c1cccc(C(F)(F)F)c1 + [H]      3.799
fluoro           FCCc1cccc(C(F)(F)F)c1             FC[CH]c1cccc(C(F)(F)F)c1 + [H]             3.900

substituent      molecule                          product                                  bond dissociation enthalpy (eV)
dimethylamino    CN(C)c1c[nH]c(C(F)(F)F)n1         CN(C)C1=C[N]C(C(F)(F)F)=N1 + [H]         3.463
phenyl           FC(F)(F)c1nc(-c2ccccc2)c[nH]1     FC(F)(F)C1=NC(c2ccccc2)=C[N]1 + [H]      3.972
methoxycarbonyl  COC(=O)c1c[nH]c(C(F)(F)F)n1       COC(=O)C1=C[N]C(C(F)(F)F)=N1 + [H]       4.381
bromo            FC(F)(F)c1nc(Br)c[nH]1            FC(F)(F)C1=NC(Br)=C[N]1 + [H]            4.127
acetyl           CC(=O)c1c[nH]c(C(F)(F)F)n1        CC(=O)C1=C[N]C(C(F)(F)F)=N1 + [H]        4.347
carboxy          O=C(O)c1c[nH]c(C(F)(F)F)n1        O=C(O)C1=C[N]C(C(F)(F)F)=N1 + [H]        4.426
hydroxymethyl    OCc1c[nH]c(C(F)(F)F)n1            OCC1=C[N]C(C(F)(F)F)=N1 + [H]            4.176
trifluoromethyl  FC(F)(F)c1c[nH]c(C(F)(F)F)n1      FC(F)(F)C1=C[N]C(C(F)(F)F)=N1 + [H]      4.461
vinyl            C=Cc1c[nH]c(C(F)(F)F)n1           C=CC1=C[N]C(C(F)(F)F)=N1 + [H]           4.030
hydroxy          Oc1c[nH]c(C(F)(F)F)n1             OC1=C[N]C(C(F)(F)F)=N1 + [H]             3.852
cyclopropyl      FC(F)(F)c1nc(C2CC2)c[nH]1         FC(F)(F)C1=NC(C2CC2)=C[N]1 + [H]         3.933
chloro           FC(F)(F)c1nc(Cl)c[nH]1            FC(F)(F)C1=NC(Cl)=C[N]1 + [H]            4.126
nitro            O=[N+]([O-])c1c[nH]c(C(F)(F)F)n1  O=[N+]([O-])C1=C[N]C(C(F)(F)F)=N1 + [H]  4.478
ethynyl          C#Cc1c[nH]c(C(F)(F)F)n1           C#CC1=C[N]C(C(F)(F)F)=N1 + [H]           4.131
acetoxy          CC(=O)Oc1c[nH]c(C(F)(F)F)n1       CC(=O)OC1=C[N]C(C(F)(F)F)=N1 + [H]       4.093
aminomethyl      NCc1c[nH]c(C(F)(F)F)n1            NCC1=C[N]C(C(F)(F)F)=N1 + [H]            4.170
carbamoyl        NC(=O)c1c[nH]c(C(F)(F)F)n1        NC(=O)C1=C[N]C(C(F)(F)F)=N1 + [H]        4.348
tert-butyl       CC(C)(C)c1c[nH]c(C(F)(F)F)n1      CC(C)(C)C1=C[N]C(C(F)(F)F)=N1 + [H]      4.171
methylsulfonyl   CS(=O)(=O)c1c[nH]c(C(F)(F)F)n1    CS(=O)(=O)C1=C[N]C(C(F)(F)F)=N1 + [H]    4.407
H                FC(F)(F)c1ncc[nH]1                FC(F)(F)C1=NC=C[N]1 + [H]                4.290

substituent     molecule                   product                            bond dissociation enthalpy (eV)
2-hydroxyethyl  CC(CCCO)OC(=O)Cc1cccs1     C[CH]OC(=O)Cc1cccs1 + [CH2]CCO     3.946
ethynyl         C#CCC(C)OC(=O)Cc1cccs1     C#C[CH2] + C[CH]OC(=O)Cc1cccs1     3.417
silyl           CC(C[SiH3])OC(=O)Cc1cccs1  C[CH]OC(=O)Cc1cccs1 + [CH2][SiH3]  3.801
H               CC(C)OC(=O)Cc1cccs1        [CH3] + C[CH]OC(=O)Cc1cccs1        3.919
hydroxymethyl   CC(CCO)OC(=O)Cc1cccs1      C[CH]OC(=O)Cc1cccs1 + [CH2]CO      4.030
fluoro          CC(CF)OC(=O)Cc1cccs1       C[CH]OC(=O)Cc1cccs1 + [CH2]F       3.937